Bond lengths and angles (calculated, isolated molecules, atoms numbered as in the SMILES, hydrogens last)

**C=CC(=N)CN**

| bond | length (Å) |
| --- | --- |
| C1=C2 | 1.336 |
| C2-C3 | 1.469 |
| C3=N4 | 1.277 |
| C3-C5 | 1.517 |
| C5-N6 | 1.456 |
| C1-H7 | 1.080 |
| C1-H8 | 1.081 |
| C2-H9 | 1.082 |
| N4-H10 | 1.022 |
| C5-H11 | 1.094 |
| C5-H12 | 1.091 |
| N6-H13 | 1.009 |
| N6-H14 | 1.011 |

| angle | value (degrees) |
| --- | --- |
| C1-C2-C3 | 125.1 |
| C2-C3-N4 | 118.0 |
| C2-C3-C5 | 118.4 |
| N4-C3-C5 | 123.5 |
| C3-C5-N6 | 111.2 |

**C=CC(=N)COC**

| bond | length (Å) |
| --- | --- |
| C1=C2 | 1.336 |
| C2-C3 | 1.468 |
| C3=N4 | 1.276 |
| C3-C5 | 1.510 |
| C5-O6 | 1.402 |
| O6-C7 | 1.410 |
| C1-H8 | 1.080 |
| C1-H9 | 1.081 |
| C2-H10 | 1.082 |
| N4-H11 | 1.020 |
| C5-H12 | 1.097 |
| C5-H13 | 1.097 |
| C7-H14 | 1.094 |
| C7-H15 | 1.085 |
| C7-H16 | 1.094 |

| angle | value (degrees) |
| --- | --- |
| C1-C2-C3 | 125.0 |
| C2-C3-N4 | 118.4 |
| C2-C3-C5 | 118.0 |
| N4-C3-C5 | 123.5 |
| C3-C5-O6 | 109.3 |
| C5-O6-C7 | 111.7 |